# Conformers, calculated (gas phase, atoms numbered as in the SMILES, hydrogens last, ±0.4 kJ/mol)

## C=C[C@H]1[C@H](Oc2nccnn2)[C@@H](B(O)O)CS[C@@H]1CCO

conformer,shape,ΔE (kJ/mol)
1,C1-C2-C3-C4 111°; C3-C4-O5-C6 99°; C4-O5-C6-N7 178°; C4-C12-B13-O14 27°; C12-B13-O14-H30 178°; C2 on C3 equatorial; O5 on C4 equatorial; B13 on C12 equatorial; C19 on C18 equatorial,0.00
2,C1-C2-C3-C4 120°; C3-C4-O5-C6 -59°; C4-O5-C6-N7 -180°; C4-C12-B13-O14 148°; C12-B13-O14-H30 178°,3.01
3,C1-C2-C3-C4 110°; C3-C4-O5-C6 102°; C4-O5-C6-N7 -4°; C4-C12-B13-O14 31°; C12-B13-O14-H30 179°; C2 on C3 equatorial; O5 on C4 equatorial; B13 on C12 equatorial; C19 on C18 equatorial,3.08
4,C1-C2-C3-C4 117°; C3-C4-O5-C6 101°; C4-O5-C6-N7 179°; C4-C12-B13-O14 29°; C12-B13-O14-H30 178°; C2 on C3 equatorial; O5 on C4 equatorial; B13 on C12 equatorial; C19 on C18 equatorial,3.17
5,C1-C2-C3-C4 -75°; C3-C4-O5-C6 126°; C4-O5-C6-N7 -178°; C4-C12-B13-O14 -67°; C12-B13-O14-H30 175°,35.21

## N#C[C@H](N)C(=O)OC[N+](=O)[O-]

conformer,shape,ΔE (kJ/mol)
1,C2-C3-N4-H13 177°; C2-C3-C5-O6 120°; C3-C5-O7-C8 -175°; C5-O7-C8-N9 78°; O7-C8-N9-O10 -4°,0.00
2,C2-C3-N4-H13 176°; C2-C3-C5-O6 -135°; C3-C5-O7-C8 168°; C5-O7-C8-N9 -79°; O7-C8-N9-O10 5°,3.32
3,C2-C3-N4-H13 77°; C2-C3-C5-O6 142°; C3-C5-O7-C8 -171°; C5-O7-C8-N9 78°; O7-C8-N9-O10 175°,3.90
4,C2-C3-N4-H13 -174°; C2-C3-C5-O6 135°; C3-C5-O7-C8 178°; C5-O7-C8-N9 -76°; O7-C8-N9-O10 -176°,4.56
5,C2-C3-N4-H13 -178°; C2-C3-C5-O6 34°; C3-C5-O7-C8 -167°; C5-O7-C8-N9 79°; O7-C8-N9-O10 -4°,5.59

## C=C[C@H](CC(C)=O)N/C=C/CCl

conformer,shape,ΔE (kJ/mol)
1,C1-C2-C3-C4 133°; C2-C3-C4-C5 73°; C3-C4-C5-C6 -175°; C2-C3-N8-C9 -169°; C3-N8-C9-C10 16°,0.00
2,C1-C2-C3-C4 -116°; C2-C3-C4-C5 -64°; C3-C4-C5-C6 172°; C2-C3-N8-C9 -71°; C3-N8-C9-C10 150°; hydrogen bond N8-H···O7 2.20 Å,0.11
3,C1-C2-C3-C4 -114°; C2-C3-C4-C5 176°; C3-C4-C5-C6 -174°; C2-C3-N8-C9 -56°; C3-N8-C9-C10 -146°; hydrogen bond N8-H···O7 2.17 Å,0.56
4,C1-C2-C3-C4 -114°; C2-C3-C4-C5 -176°; C3-C4-C5-C6 -55°; C2-C3-N8-C9 -67°; C3-N8-C9-C10 -12°,2.57
5,C1-C2-C3-C4 133°; C2-C3-C4-C5 71°; C3-C4-C5-C6 -171°; C2-C3-N8-C9 -167°; C3-N8-C9-C10 13°,2.91